Geometry, calculated (gas phase, Å, at the energy minimum):

COC(=O)/C=C\c1ccc([N+](=O)[O-])cc1, C10H9NO4

Rotational constants (GHz): 1.661, 0.249, 0.224

24
COC(=O)/C=C\c1ccc([N+](=O)[O-])cc1
C 3.3094 -2.5724 -1.9938
O 1.9508 -2.3022 -2.3548
C 1.3057 -1.4815 -1.5065
O 1.8225 -1.0133 -0.5221
C -0.0692 -1.2515 -1.9994
C -1.0208 -0.4783 -1.4522
C -1.0528 0.2916 -0.1995
C -1.7696 1.4942 -0.2076
C -1.8734 2.2765 0.9317
C -1.2755 1.8192 2.0947
N -1.3857 2.6316 3.3125
O -0.8643 2.2011 4.3305
O -1.9928 3.6897 3.2336
C -0.5871 0.6174 2.1504
C -0.4741 -0.1429 0.9964
H 3.6876 -3.2360 -2.7621
H 3.3530 -3.0477 -1.0175
H 3.8814 -1.6489 -1.9653
H -0.2848 -1.7265 -2.9457
H -1.9254 -0.3778 -2.0426
H -2.2427 1.8238 -1.1227
H -2.4089 3.2121 0.9343
H -0.1496 0.2959 3.0818
H 0.0663 -1.0739 1.0259

CCOc1ccc(Sc2ccccc2)cc1, C14H14OS

Rotational constants (GHz): 1.229, 0.201, 0.186

30
CCOc1ccc(Sc2ccccc2)cc1
C 1.4994 5.2269 -1.2396
C 1.6759 3.8374 -0.6819
O 0.4077 3.4130 -0.1977
C 0.3257 2.1724 0.3417
C 1.4002 1.2945 0.4656
C 1.1970 0.0391 1.0363
C -0.0611 -0.3482 1.4812
S -0.2985 -1.9322 2.2219
C -0.7769 -2.9372 0.8454
C -1.0821 -4.2714 1.1287
C -1.4580 -5.1318 0.1073
C -1.5388 -4.6743 -1.2052
C -1.2383 -3.3469 -1.4830
C -0.8559 -2.4761 -0.4663
C -1.1311 0.5441 1.3578
C -0.9418 1.7912 0.7922
H 0.7609 5.2243 -2.0385
H 1.1662 5.9101 -0.4616
H 2.4446 5.5897 -1.6402
H 2.4008 3.8314 0.1361
H 2.0227 3.1452 -1.4533
H 2.3879 1.5686 0.1298
H 2.0270 -0.6467 1.1331
H -1.0233 -4.6298 2.1481
H -1.6895 -6.1624 0.3380
H -1.8321 -5.3453 -1.9993
H -1.2987 -2.9786 -2.4977
H -0.6210 -1.4467 -0.6962
H -2.1105 0.2482 1.7067
H -1.7583 2.4914 0.6905

c1ccc(C[C@@H]2CCC[C@H](C3CC3)O2)cc1, C15H20O

Rotational constants (GHz): 1.391, 0.228, 0.214

36
c1ccc(C[C@@H]2CCC[C@H](C3CC3)O2)cc1
C -5.0143 -1.2128 -0.2363
C -4.2440 -1.3838 0.9099
C -2.8602 -1.4708 0.8131
C -2.2214 -1.3873 -0.4254
C -0.7221 -1.4495 -0.5143
C -0.0533 -0.1597 -0.0609
C -0.4120 1.0440 -0.9168
C 0.3793 2.2637 -0.4607
C 1.8662 1.9339 -0.4297
C 2.1167 0.6804 0.3951
C 3.5510 0.2556 0.3809
C 4.4902 0.8596 1.3853
C 4.0738 -0.5811 1.5076
O 1.3450 -0.4083 -0.0989
C -3.0047 -1.2166 -1.5659
C -4.3905 -1.1303 -1.4754
H -6.0907 -1.1493 -0.1635
H -4.7219 -1.4559 1.8769
H -2.2671 -1.6134 1.7081
H -0.3388 -2.2592 0.1080
H -0.4115 -1.6519 -1.5406
H -0.3452 0.0501 0.9803
H -1.4855 1.2284 -0.8588
H -0.1694 0.8088 -1.9574
H 0.1849 3.1163 -1.1117
H 0.0512 2.5485 0.5437
H 2.4467 2.7590 -0.0136
H 2.2281 1.7518 -1.4453
H 1.8170 0.8755 1.4379
H 3.9485 0.0543 -0.6051
H 5.5002 1.0731 1.0718
H 4.0772 1.5628 2.0945
H 3.3772 -0.8365 2.2923
H 4.8041 -1.3418 1.2809
H -2.5237 -1.1555 -2.5339
H -4.9809 -1.0023 -2.3719